# Calculated bond dissociation enthalpies (gas phase, 298.15 K, ±2 kJ/mol)

## C=CC(=C)c1ccco1

bond: radicals formed; bond dissociation enthalpy (kJ/mol)
C-C: vinyl radical ([CH]=C) + C=[C]c1ccco1; 446.3
C-C: C=[C]C=C + [c]1ccco1; 477.6
C-H: [CH]=CC(=C)c1ccco1 + hydrogen atom ([H]); 460.7
C-H: C=[C]C(=C)c1ccco1 + hydrogen atom ([H]); 424.0
C-H: [CH]=C(C=C)c1ccco1 + hydrogen atom ([H]); 474.8
C-H: C=CC(=C)c1[c]cco1 + hydrogen atom ([H]); 495.4
C-H: C=CC(=C)c1c[c]co1 + hydrogen atom ([H]); 501.6
C-H: C=CC(=C)c1cc[c]o1 + hydrogen atom ([H]); 501.1

## C=C(C)C=CC(N)=O

C-C: C=[C]C=CC(N)=O + methyl radical ([CH3]); 377.1
C-C: C=[C]C + [CH]=CC(N)=O; 478.7
C-C: [CH]=CC(=C)C + N[C]=O; 419.1
C-N: C=C(C)C=C[C]=O + amino radical ([NH2]); 408.8
C-H: [CH]=C(C)C=CC(N)=O + hydrogen atom ([H]); 472.5
C-H: [CH2]C(=C)C=CC(N)=O + hydrogen atom ([H]); 380.9
C-H: C=C(C)[C]=CC(N)=O + hydrogen atom ([H]); 431.4
C-H: C=C(C)C=[C]C(N)=O + hydrogen atom ([H]); 462.2
N-H: C=C(C)C=CC([NH])=O + hydrogen atom ([H]); 464.7